Tautomers (calculated, isolated molecules, 298.15 K, from a machine-learned potential, ±0.018 eV)

tautomer A: tautomer B, ΔH (A to B) (eV), ΔG (A to B) (eV), B at equilibrium (%)
Nc1nc([N+](=O)[O-])co1: N=c1[nH]c([N+](=O)[O-])co1, 0.460, 0.439, <1